# Calculated bond dissociation enthalpies (isolated molecules, 298.15 K, ±2 kJ/mol)

## COc1coc(S)n1

| bond | radicals formed | bond dissociation enthalpy (kJ/mol) |
| --- | --- | --- |
| C-O | [CH3] + [O]c1coc(S)n1 | 242 |
| C-O | C[O] + Sc1n[c]co1 | 449 |
| C-S | COc1co[c]n1 + [SH] | 392 |
| C-H | [CH2]Oc1coc(S)n1 + [H] | 411 |
| C-H | COc1[c]oc(S)n1 + [H] | 498 |
| S-H | COc1coc([S])n1 + [H] | 313 |

## COC(=O)c1ccc2cc(OC(C)=O)oc2c1

| bond | radicals formed | bond dissociation enthalpy (kJ/mol) |
| --- | --- | --- |
| C-O | [CH3] + CC(=O)Oc1cc2ccc(C([O])=O)cc2o1 | 365 |
| C-O | C[O] + CC(=O)Oc1cc2ccc([C]=O)cc2o1 | 420 |
| C-C | CO[C]=O + CC(=O)Oc1cc2cc[c]cc2o1 | 455 |
| C-O | COC(=O)c1ccc2c[c]oc2c1 + CC([O])=O | 448 |
| C-O | COC(=O)c1ccc2cc([O])oc2c1 + C[C]=O | 237 |
| C-C | COC(=O)c1ccc2cc(O[C]=O)oc2c1 + [CH3] | 402 |
| C-H | [CH2]OC(=O)c1ccc2cc(OC(C)=O)oc2c1 + [H] | 415 |
| C-H | COC(=O)c1[c]cc2cc(OC(C)=O)oc2c1 + [H] | 477 |
| C-H | COC(=O)c1c[c]c2cc(OC(C)=O)oc2c1 + [H] | 477 |
| C-H | COC(=O)c1ccc2[c]c(OC(C)=O)oc2c1 + [H] | 507 |
| C-H | [CH2]C(=O)Oc1cc2ccc(C(=O)OC)cc2o1 + [H] | 410 |
| C-H | COC(=O)c1[c]c2oc(OC(C)=O)cc2cc1 + [H] | 486 |

## CS(=O)Cc1ccc(C(F)(F)F)cc1

| bond | radicals formed | bond dissociation enthalpy (kJ/mol) |
| --- | --- | --- |
| C-S | [CH3] + O=[S]Cc1ccc(C(F)(F)F)cc1 | 233 |
| C-S | C[S]=O + [CH2]c1ccc(C(F)(F)F)cc1 | 179 |
| C-C | [CH2]S(C)=O + FC(F)(F)c1cc[c]cc1 | 436 |
| C-C | CS(=O)Cc1cc[c]cc1 + F[C](F)F | 463 |
| C-F | CS(=O)Cc1ccc([C](F)F)cc1 + [F] | 498 |
| C-H | [CH2]S(=O)Cc1ccc(C(F)(F)F)cc1 + [H] | 426 |
| C-H | CS(=O)[CH]c1ccc(C(F)(F)F)cc1 + [H] | 382 |
| C-H | CS(=O)Cc1[c]cc(C(F)(F)F)cc1 + [H] | 473 |
| C-H | CS(=O)Cc1c[c]c(C(F)(F)F)cc1 + [H] | 478 |

## COC(=N)C[N+](=O)[O-]

| bond | radicals formed | bond dissociation enthalpy (kJ/mol) |
| --- | --- | --- |
| C-O | [CH3] + N=C([O])C[N+](=O)[O-] | 336 |
| C-O | C[O] + N=[C]C[N+](=O)[O-] | 415 |
| C-C | CO[C]=N + [CH2][N+](=O)[O-] | 381 |
| C-H | [CH2]OC(=N)C[N+](=O)[O-] + [H] | 418 |
| N-H | COC(=[N])C[N+](=O)[O-] + [H] | 418 |
| C-H | COC(=N)[CH][N+](=O)[O-] + [H] | 393 |
| C-N | [CH2]C(=N)OC + O=[N+][O-] | 215 |